## Bonds broken and formed (computed, gas phase, 298.15 K, bond dissociation enthalpies in kJ/mol, machine-learned potential, ±2 kJ/mol)

N#CCCC(=O)OCc1ccc([N+](=O)[O-])cc1 + methane (C) → CCc1ccc([N+](=O)[O-])cc1 + N#CCCC(=O)O
Broken: C-O in N#CCCC(=O)OCc1ccc([N+](=O)[O-])cc1 322.8, C-H in methane (C) 438.0
Formed: C-C in CCc1ccc([N+](=O)[O-])cc1 323.2, O-H in N#CCCC(=O)O 466.6
ΔH = 760.8 - 789.8 = -29.0 kJ/mol

CC(=O)CC(O)Cl + chlorine (ClCl) → hydrogen chloride (Cl) + CC(=O)C(Cl)C(O)Cl
Broken: H-C in CC(=O)CC(O)Cl 392.1, Cl-Cl in chlorine (ClCl) 242.0
Formed: H-Cl in hydrogen chloride (Cl) 431.1, C-Cl in CC(=O)C(Cl)C(O)Cl 310.3
ΔH = 634.1 - 741.4 = -107.3 kJ/mol